Calculated conformers (isolated molecules, atoms numbered as in the SMILES, hydrogens last, ±0.1 kcal/mol):

C=C/C=C(/c1nc(C=O)n[nH]1)N(C)C

| conformer | shape | energy above the lowest (kcal/mol) |
| --- | --- | --- |
| 1 | C1-C2-C3-C4 -179°; C3-C4-C5-N6 21°; N6-C7-C8-O9 0°; C3-C4-N12-C13 -109° | 0.00 |
| 2 | C1-C2-C3-C4 -179°; C3-C4-C5-N6 7°; N6-C7-C8-O9 -1°; C3-C4-N12-C13 -85° | 0.37 |
| 3 | C1-C2-C3-C4 179°; C3-C4-C5-N6 -2°; N6-C7-C8-O9 1°; C3-C4-N12-C13 -60° | 0.37 |
| 4 | C1-C2-C3-C4 -171°; C3-C4-C5-N6 -142°; N6-C7-C8-O9 -1°; C3-C4-N12-C13 71° | 0.98 |
| 5 | C1-C2-C3-C4 -171°; C3-C4-C5-N6 -141°; N6-C7-C8-O9 179°; C3-C4-N12-C13 71° | 1.73 |

C[C@H](/C=C/c1ccc([Si](C)(C)C)c(S(N)(=O)=O)c1)[C@@H]1C[C@@H](Cl)C1

| conformer | shape | energy above the lowest (kcal/mol) |
| --- | --- | --- |
| 1 | C1-C2-C3-C4 121°; C3-C4-C5-C6 -15°; C7-C8-Si9-C10 -16°; C8-C13-S14-N15 -83°; C13-S14-N15-H41 -127° | 0.00 |
| 2 | C1-C2-C3-C4 129°; C3-C4-C5-C6 12°; C7-C8-Si9-C10 -16°; C8-C13-S14-N15 -83°; C13-S14-N15-H41 107° | 0.13 |
| 3 | C1-C2-C3-C4 -1°; C3-C4-C5-C6 12°; C7-C8-Si9-C10 -100°; C8-C13-S14-N15 81°; C13-S14-N15-H41 124° | 0.61 |
| 4 | C1-C2-C3-C4 124°; C3-C4-C5-C6 -19°; C7-C8-Si9-C10 -17°; C8-C13-S14-N15 160°; C13-S14-N15-H41 128° | 1.40 |
| 5 | C1-C2-C3-C4 -3°; C3-C4-C5-C6 7°; C7-C8-Si9-C10 -18°; C8-C13-S14-N15 160°; C13-S14-N15-H41 127° | 1.80 |

NC/N=C/Br

| conformer | shape | energy above the lowest (kcal/mol) |
| --- | --- | --- |
| 1 | H6-N1-C2-N3 -61°; N1-C2-N3-C4 124° | 0.00 |
| 2 | H6-N1-C2-N3 -58°; N1-C2-N3-C4 -119° | 2.58 |

NC/N=C\Br

| conformer | shape | energy above the lowest (kcal/mol) |
| --- | --- | --- |
| 1 | H6-N1-C2-N3 -58°; N1-C2-N3-C4 179° | 0.00 |
| 2 | H6-N1-C2-N3 180°; N1-C2-N3-C4 -163° | 2.39 |
| 3 | H6-N1-C2-N3 -156°; N1-C2-N3-C4 -79° | 2.95 |

CN[C@H]1OCC[C@H]1Oc1cnsc1

| conformer | shape | energy above the lowest (kcal/mol) |
| --- | --- | --- |
| 1 | C1-N2-C3-O4 60°; C6-C7-O8-C9 -148°; C7-O8-C9-C10 153° | 0.00 |
| 2 | C1-N2-C3-O4 60°; C6-C7-O8-C9 -149°; C7-O8-C9-C10 153° | 0.26 |
| 3 | C1-N2-C3-O4 74°; C6-C7-O8-C9 -75°; C7-O8-C9-C10 -178° | 0.79 |
| 4 | C1-N2-C3-O4 57°; C6-C7-O8-C9 -173°; C7-O8-C9-C10 -176° | 1.81 |
| 5 | C1-N2-C3-O4 174°; C6-C7-O8-C9 -80°; C7-O8-C9-C10 -179° | 2.99 |

CN[C@H]1OCC[C@@H]1Oc1cnsc1

| conformer | shape | energy above the lowest (kcal/mol) |
| --- | --- | --- |
| 1 | C1-N2-C3-O4 63°; C6-C7-O8-C9 174°; C7-O8-C9-C10 -175° | 0.00 |
| 2 | C1-N2-C3-O4 62°; C6-C7-O8-C9 173°; C7-O8-C9-C10 6° | 1.89 |
| 3 | C1-N2-C3-O4 62°; C6-C7-O8-C9 78°; C7-O8-C9-C10 -178° | 2.15 |
| 4 | C1-N2-C3-O4 -55°; C6-C7-O8-C9 77°; C7-O8-C9-C10 -178° | 2.15 |
| 5 | C1-N2-C3-O4 156°; C6-C7-O8-C9 78°; C7-O8-C9-C10 -178° | 2.77 |